Relaxed molecules: calculated positions (Å); atoms in no particular order

29
C11H14N2O2
C -0.088 0.352 -1.476
C -1.247 1.512 1.391
H 3.219 -3.980 -2.760
H -0.389 2.702 -0.153
N -0.877 0.442 2.270
C -1.633 2.675 2.238
C 0.497 0.750 -0.269
C -3.528 0.860 1.090
H -1.617 0.193 2.910
H 0.716 2.318 1.171
H 3.930 -2.567 -1.950
C 3.047 -3.204 -2.022
C 2.109 -1.055 -0.511
H -0.602 -0.368 1.730
H -3.441 -0.102 1.600
N -1.956 3.588 2.868
H -0.036 -1.030 -3.124
O -2.305 1.244 0.487
H 2.965 -1.582 -0.119
H 2.066 0.327 1.124
C 1.512 -1.434 -1.707
C -0.051 1.910 0.514
O 1.927 -2.472 -2.480
C 0.410 -0.723 -2.188
H -4.248 0.764 0.284
H -0.945 0.893 -1.852
H 2.849 -3.661 -1.051
H -3.878 1.617 1.795
C 1.594 0.034 0.194

Bonds of each atom but hydrogen, with their lengths:
C1: C7 1.399, C24 1.382, H26 1.081
C2: N5 1.433, C6 1.490, O18 1.417, C22 1.536
N5: C2 1.433, H9 1.010, H14 1.012
C6: C2 1.490, N16 1.155
C7: C1 1.399, C22 1.503, C29 1.389
C8: H15 1.092, O18 1.417, H25 1.085, H28 1.092
C12: H3 1.085, H11 1.091, O23 1.414, H27 1.091
C13: H19 1.079, C21 1.389, C29 1.396
N16: C6 1.155
O18: C2 1.417, C8 1.417
C21: C13 1.389, O23 1.359, C24 1.397
C22: C2 1.536, H4 1.089, C7 1.503, H10 1.089
O23: C12 1.414, C21 1.359
C24: C1 1.382, H17 1.081, C21 1.397
C29: C7 1.389, C13 1.396, H20 1.083

Triple bond: C6#N16
Aromatic bonds: C1:C7, C1:C24, C7:C29, C13:C21, C13:C29, C21:C24

SMILES: COc1ccc(C[C@@](N)(C#N)OC)cc1

Atoms in the order of the SMILES: C12, O23, C21, C24, C1, C7, C22, C2, N5, C6, N16, O18, C8, C29, C13

---

24
C9H11BO3
H 0.403 -3.377 -0.433
O 1.212 2.664 -1.000
C 0.308 0.543 0.830
C -2.092 0.513 1.168
C -0.353 -3.363 -1.208
H -0.712 -4.323 -1.554
H 2.439 0.413 0.996
H 3.276 3.703 -0.423
C -0.839 1.042 1.454
C -2.220 -0.526 0.253
H 1.033 -0.893 -0.598
H -0.747 1.852 2.166
C 1.651 1.167 1.073
C -1.219 -2.182 -1.311
H -2.204 -2.322 -1.744
H -2.970 0.915 1.654
H -3.195 -0.936 0.025
H 1.715 1.562 2.089
B 2.002 2.332 0.059
C 0.164 -0.499 -0.086
C -1.088 -1.043 -0.370
O 3.153 3.031 0.252
O -0.146 -2.390 -2.232
H 0.427 2.114 -1.058

Bonds of each atom but hydrogen, with their lengths:
O2: B19 1.362, H24 0.960
C3: C9 1.398, C13 1.501, C20 1.395
C4: C9 1.390, C10 1.390, H16 1.081
C5: H1 1.083, H6 1.082, C14 1.468, O23 1.428
C9: C3 1.398, C4 1.390, H12 1.082
C10: C4 1.390, H17 1.082, C21 1.392
C13: C3 1.501, H7 1.093, H18 1.092, B19 1.584
C14: C5 1.468, H15 1.085, C21 1.483, O23 1.429
B19: O2 1.362, C13 1.584, O22 1.360
C20: C3 1.395, H11 1.083, C21 1.394
C21: C10 1.392, C14 1.483, C20 1.394
O22: H8 0.960, B19 1.360
O23: C5 1.428, C14 1.429

Aromatic bonds: C3:C9, C3:C20, C4:C9, C4:C10, C10:C21, C20:C21

SMILES: OB(O)Cc1cccc([C@@H]2CO2)c1

Atoms in the order of the SMILES: O2, B19, O22, C13, C3, C9, C4, C10, C21, C14, C5, O23, C20

---

18
C6H9NO2
H 0.725 1.179 -2.884
O 0.490 1.836 -2.215
H -3.466 -0.668 1.295
N 1.784 1.727 -0.198
C 0.953 -1.171 0.042
C -2.706 -1.085 1.951
H 1.589 2.676 0.084
H -0.225 1.336 -0.374
H 1.738 -0.804 0.705
H 1.198 -2.180 -0.284
H -2.664 -0.481 2.854
O 1.118 -0.706 -2.299
C -0.332 -1.145 0.741
C -1.408 -1.111 1.284
C 0.678 1.214 -0.973
H 2.615 1.755 -0.777
H -3.013 -2.092 2.228
C 0.924 -0.280 -1.182

Bonds of each atom but hydrogen, with their lengths:
O2: H1 0.967, C15 1.402
N4: H7 1.009, C15 1.445, H16 1.013
C5: H9 1.091, H10 1.088, C13 1.463, C18 1.514
C6: H3 1.087, H11 1.087, C14 1.460, H17 1.089
O12: C18 1.211
C13: C5 1.463, C14 1.206
C14: C6 1.460, C13 1.206
C15: O2 1.402, N4 1.445, H8 1.090, C18 1.528
C18: C5 1.514, O12 1.211, C15 1.528

Double bond: O12=C18
Triple bond: C13#C14

SMILES: CC#CCC(=O)[C@@H](N)O

Atoms in the order of the SMILES: C6, C14, C13, C5, C18, O12, C15, N4, O2